# Conformers (computed, isolated molecules, atoms numbered as in the SMILES, hydrogens last, from a machine-learned potential, ±0.1 kcal/mol)

## O=N[C@@H](CCCO)c1ccncc1

| conformer | shape | energy above the lowest (kcal/mol) |
| --- | --- | --- |
| 1 | O1-N2-C3-C4 108°; N2-C3-C4-C5 179°; C3-C4-C5-C6 179°; C4-C5-C6-O7 -62°; C5-C6-O7-H21 178° | 0.00 |
| 2 | O1-N2-C3-C4 112°; N2-C3-C4-C5 -61°; C3-C4-C5-C6 -57°; C4-C5-C6-O7 -52°; C5-C6-O7-H21 -175° | 0.07 |
| 3 | O1-N2-C3-C4 114°; N2-C3-C4-C5 -66°; C3-C4-C5-C6 -176°; C4-C5-C6-O7 62°; C5-C6-O7-H21 -179° | 0.15 |
| 4 | O1-N2-C3-C4 109°; N2-C3-C4-C5 180°; C3-C4-C5-C6 -175°; C4-C5-C6-O7 61°; C5-C6-O7-H21 69° | 0.27 |
| 5 | O1-N2-C3-C4 117°; N2-C3-C4-C5 -67°; C3-C4-C5-C6 -180°; C4-C5-C6-O7 -62°; C5-C6-O7-H21 -177° | 0.49 |

## O=N[C@@H](CCCl)B(O)O

| conformer | shape | energy above the lowest (kcal/mol) |
| --- | --- | --- |
| 1 | O1-N2-C3-C4 170°; N2-C3-C4-C5 -65°; C3-C4-C5-Cl6 -64°; N2-C3-B7-O8 43°; C3-B7-O8-H15 -1°; hydrogen bond O8-H···O1 2.08 Å | 0.00 |
| 2 | O1-N2-C3-C4 170°; N2-C3-C4-C5 -163°; C3-C4-C5-Cl6 63°; N2-C3-B7-O8 -136°; C3-B7-O8-H15 -178°; hydrogen bond O9-H···O1 2.06 Å | 0.58 |
| 3 | O1-N2-C3-C4 167°; N2-C3-C4-C5 -68°; C3-C4-C5-Cl6 179°; N2-C3-B7-O8 42°; C3-B7-O8-H15 -1°; hydrogen bond O8-H···O1 2.10 Å | 1.09 |
| 4 | O1-N2-C3-C4 118°; N2-C3-C4-C5 -67°; C3-C4-C5-Cl6 -65°; N2-C3-B7-O8 -16°; C3-B7-O8-H15 2° | 1.85 |
| 5 | O1-N2-C3-C4 145°; N2-C3-C4-C5 -66°; C3-C4-C5-Cl6 -66°; N2-C3-B7-O8 121°; C3-B7-O8-H15 179° | 6.34 |